Reaction enthalpies from bond strengths, computed (gas phase, 298.15 K, bond dissociation enthalpies in kcal/mol, ±0.5 kcal/mol)

CC(C)CC(C)(C)O + F → CC(C)CC(C)(C)F + O: ΔH -3.2 kcal/mol
  broken: C-O in CC(C)CC(C)(C)O 94.3, F-H in F 136.3
  formed: C-F in CC(C)CC(C)(C)F 115.2, O-H in O 118.6

CC(C)CC(C)(C)[N+](=O)[O-] + [H][H] → CC(C)[N+](=O)[O-] + CC(C)C: ΔH -8.0 kcal/mol
  broken: C-C in CC(C)CC(C)(C)[N+](=O)[O-] 82.8, H-H in [H][H] 104.1
  formed: C-H in CC(C)[N+](=O)[O-] 93.1, C-H in CC(C)C 101.8